Dissociation curves, computed (gas phase, molecules kept rigid in the shapes that they have in contact, zero with the same shapes far apart, ±0.1 kcal/mol)

C=C/C=C/CS and benzonitrile, N#Cc1ccccc1, S···H

distance (Å): energy (kcal/mol)
2.47: -3.1
2.67: -4.7
2.87: -5.1
3.07: -4.9
3.27: -4.4
3.57: -3.6
3.87: -2.8
4.37: -1.8
4.87: -1.2
5.87: -0.6
6.87: -0.3
8.87: -0.1

CCC(Br)Br and methanol, CO, Br···H

2.35: -2.1
2.55: -4.3
2.75: -4.8
2.95: -4.5
3.15: -3.9
3.45: -3.0
3.75: -2.3
4.25: -1.4
4.75: -0.9
5.75: -0.4
6.75: -0.2
8.75: -0.1

propionic acid, CCC(=O)O and acetylene, C#C, H···C

1.89: -2.4
2.09: -4.4
2.29: -4.9
2.49: -4.6
2.69: -4.0
2.99: -3.1
3.29: -2.2
3.79: -1.3
4.29: -0.8
5.29: -0.3
6.29: -0.1
8.29: 0.0

CC(O)(O)Br and tetrahydrofuran, C1CCOC1, Br···C

3.43: -8.4
3.63: -13.7
3.83: -14.9
4.03: -14.2
4.23: -12.5
4.53: -9.8
4.83: -7.4
5.33: -4.6
5.83: -2.9
6.83: -1.3
7.83: -0.7
9.83: -0.3

O=CC/C=C/Br and hydrogen bromide, Br, O···Br

2.88: -1.8
3.08: -4.9
3.28: -5.6
3.48: -5.2
3.68: -4.5
3.98: -3.3
4.28: -2.4
4.78: -1.4
5.28: -0.8
6.28: -0.3
7.28: -0.2
9.28: 0.0

N#CC/C=C/N and chloromethane, CCl, C···Cl

3.27: -3.6
3.47: -4.9
3.67: -5.2
3.87: -5.0
4.07: -4.6
4.37: -3.8
4.67: -3.1
5.17: -2.2
5.67: -1.5
6.67: -0.8
7.67: -0.5
9.67: -0.2